**Geometry and vibrations (computed, gas phase, Å, at the energy minimum)**

C[C@@H](NC(=O)c1c[nH]cn1)N[C@H]1CC[C@@H](C#N)SC1, C12H17N5OS

36
C[C@@H](NC(=O)c1c[nH]cn1)N[C@H]1CC[C@@H](C#N)SC1
N 4.9842 -1.0575 0.7329
C -0.0618 0.9707 -3.3402
C 3.8409 -1.7006 0.3433
H 0.5749 0.4378 -4.0426
H -0.2061 0.2928 0.7121
N 1.2496 0.1896 -1.4473
C -2.0491 1.3435 1.0207
H -1.3628 0.8177 2.9984
H -2.9242 1.6405 2.9641
S -1.9859 -1.7685 1.7802
H -1.5677 2.3210 1.0228
C 4.8812 0.2418 0.3376
H -1.1439 -1.7005 -0.3872
H 5.6545 0.9653 0.5261
C 1.7520 -0.9282 -0.8737
C -2.3051 0.8992 2.4556
N -0.9520 0.9859 -1.0903
O 1.1756 -2.0079 -0.8333
H -1.0674 1.0247 -3.7567
H 1.7892 1.0361 -1.3459
N 3.7491 0.4691 -0.2784
H 0.3124 1.9863 -3.2156
H -1.8412 1.1577 -1.5462
H 3.6518 -2.7408 0.5284
C -1.7978 -1.0152 0.1508
C 3.0911 -0.7425 -0.2805
H 5.7578 -1.4682 1.2222
C -0.0795 0.2548 -2.0036
H -2.7719 -0.9808 -0.3450
H -3.0081 1.4618 0.5047
N -5.3444 -0.3377 1.3803
H -0.3807 -0.7857 -2.1465
C -2.9957 -0.4657 2.5386
H -3.1198 -0.7642 3.5792
C -4.3210 -0.4149 1.9151
C -1.1782 0.3823 0.2200

Vibrational wavenumbers, cm⁻¹: 19, 26, 43, 53, 83, 108, 109, 127, 150, 192, 215, 224, 233, 246, 283, 310, 319, 346, 389, 398, 432, 444, 507, 516, 538, 557, 566, 610, 621, 642, 679, 726, 734, 770, 785, 815, 822, 840, 851, 875, 884, 909, 947, 955, 968, 979, 994, 1071, 1083, 1086, 1097, 1129, 1132, 1146, 1150, 1175, 1190, 1211, 1215, 1250, 1259, 1288, 1294, 1313, 1318, 1331, 1360, 1373, 1383, 1387, 1402, 1410, 1421, 1461, 1466, 1482, 1485, 1498, 1501, 1512, 1532, 1553, 1621, 1728, 2281, 3016, 3026, 3042, 3043, 3049, 3050, 3087, 3092, 3098, 3115, 3121, 3139, 3267, 3297, 3508, 3588, 3674
Zero-point energy: 185.3 kcal/mol
Entropy at 298.15 K (vibrations below 60 cm^-1 counted as 60): 576.8 J/(mol K)
Rotational constants (GHz): 0.596, 0.184, 0.163

C[C@@H](NC(=O)c1c[nH]cn1)N[C@H]1CC[C@H](C#N)SC1, C12H17N5OS

36
C[C@@H](NC(=O)c1c[nH]cn1)N[C@H]1CC[C@H](C#N)SC1
C 0.9092 -0.7744 -1.8883
N 0.4549 -1.0227 1.1316
H 1.0493 -0.0432 3.5554
C -0.5192 0.0593 1.2635
C 0.2510 0.6973 3.6021
H -1.2947 -0.6994 3.1074
H -0.0742 0.7825 4.6404
H -1.7251 0.9815 2.7951
C -0.7573 0.1617 -4.8818
H 1.3771 -0.6343 0.9713
H -1.4205 -0.2122 0.7078
C 0.8381 2.0424 3.1594
C 1.2706 0.4666 -4.0760
H -1.1209 -3.6738 -0.2894
O 2.0353 -0.5972 -1.4385
H 0.2398 1.2563 -0.3859
H 1.6943 2.3043 3.7801
H 0.7041 1.2339 -5.9713
N -0.9790 3.9231 3.3530
C 0.1852 -2.0047 0.1001
H 1.0934 -2.6023 0.0245
C -0.1563 3.1127 3.2773
C -0.0235 1.3765 0.6633
N -0.7689 -0.4365 -3.7177
C -0.9844 -2.8987 0.4633
H -0.7953 -3.3664 1.4256
N 0.4549 0.7235 -5.1443
H -0.7904 2.1492 0.7431
C -0.9148 0.2496 2.7290
N -0.0629 -1.4329 -1.2220
H -1.9102 -2.3268 0.5363
C 0.4982 -0.2516 -3.2059
H -0.9529 -1.5315 -1.6839
S 1.4863 1.9702 1.4613
H -1.5816 0.2213 -5.5704
H 2.2904 0.7964 -4.0155

Vibrational wavenumbers, cm⁻¹: 17, 27, 42, 63, 69, 97, 110, 135, 147, 184, 199, 218, 232, 248, 288, 299, 339, 373, 384, 416, 437, 495, 505, 514, 529, 557, 590, 626, 645, 670, 686, 703, 728, 773, 796, 818, 831, 846, 848, 853, 890, 903, 947, 948, 958, 987, 991, 1017, 1044, 1087, 1089, 1122, 1130, 1133, 1142, 1165, 1199, 1201, 1216, 1246, 1251, 1271, 1292, 1311, 1312, 1343, 1356, 1364, 1375, 1384, 1403, 1410, 1422, 1461, 1463, 1484, 1490, 1501, 1505, 1516, 1532, 1543, 1620, 1723, 2280, 3028, 3039, 3045, 3048, 3053, 3075, 3088, 3091, 3106, 3118, 3125, 3147, 3267, 3296, 3512, 3605, 3674
Zero-point energy: 185.4 kcal/mol
Entropy at 298.15 K (vibrations below 60 cm^-1 counted as 60): 577.2 J/(mol K)
Rotational constants (GHz): 0.588, 0.195, 0.170

C[C@@H](NC(=O)c1ccc([N+](=O)[O-])nc1)O[C@@H]1CS[C@@H](C=O)C1, C13H15N3O5S

37
C[C@@H](NC(=O)c1ccc([N+](=O)[O-])nc1)O[C@@H]1CS[C@@H](C=O)C1
N 0.3165 -1.6403 -0.2405
C 0.9506 -3.7340 0.8352
H 2.8393 -0.1430 3.3090
C -0.0412 1.8096 2.6931
N -3.0937 1.9595 -4.2956
H -0.6570 -1.8888 -0.2486
C -2.0650 1.2672 -3.4701
C -0.7343 1.3806 -3.8418
H -0.4533 1.9595 -4.7055
H -0.9213 -0.1090 3.1357
S 1.4331 1.7501 3.7944
O 0.8295 -1.7367 2.0623
C 1.1488 -2.2395 0.7786
H 0.6936 3.6595 1.7142
N -2.5292 0.6054 -2.4352
C 1.7703 -0.0026 3.4450
H 1.5720 -4.1580 1.6194
H -2.0338 -0.5387 -0.8211
H 2.1733 -1.9758 0.5149
H -0.8442 2.3111 3.2343
H 1.2488 0.7744 -3.2400
O -2.6847 2.5324 -5.2979
H 1.2176 -4.1826 -0.1187
C -1.6273 -0.0252 -1.6834
H 1.5114 0.0694 1.3179
O 0.2523 2.2491 0.3487
H 1.4217 -0.6209 4.2701
C 0.3270 2.6449 1.4870
H -0.9395 0.3291 1.4128
C -0.2598 -0.0073 -1.9476
C 0.9819 -0.3301 2.1858
O -4.2485 1.9126 -3.9273
C 0.1881 0.7247 -3.0431
C -0.3614 0.3729 2.3340
C 0.7688 -0.6704 -1.0834
H -0.0905 -3.9644 1.0607
O 1.9400 -0.3443 -1.1532

Vibrational wavenumbers, cm⁻¹: 14, 18, 27, 32, 57, 67, 79, 83, 97, 104, 124, 190, 205, 234, 243, 258, 285, 289, 304, 322, 335, 402, 409, 424, 462, 474, 485, 495, 505, 542, 556, 591, 638, 682, 690, 721, 734, 744, 764, 806, 852, 868, 884, 888, 891, 906, 921, 945, 957, 974, 1017, 1039, 1041, 1047, 1091, 1126, 1130, 1135, 1139, 1150, 1167, 1172, 1180, 1182, 1244, 1265, 1283, 1298, 1307, 1337, 1354, 1375, 1379, 1381, 1395, 1407, 1412, 1423, 1447, 1475, 1492, 1497, 1499, 1505, 1553, 1604, 1634, 1647, 1741, 1766, 2960, 3051, 3059, 3067, 3075, 3078, 3084, 3127, 3134, 3140, 3152, 3168, 3218, 3250, 3640
Zero-point energy: 177.4 kcal/mol
Entropy at 298.15 K (vibrations below 60 cm^-1 counted as 60): 634.8 J/(mol K)
Rotational constants (GHz): 0.442, 0.142, 0.121

C[C@@H](NC(=O)c1ccc([N+](=O)[O-])nc1)O[C@H]1CS[C@@H](C=O)C1, C13H15N3O5S

37
C[C@@H](NC(=O)c1ccc([N+](=O)[O-])nc1)O[C@H]1CS[C@@H](C=O)C1
N -5.5368 1.5331 0.9487
S 0.5462 -1.1479 1.9873
O 2.2945 -0.9752 -0.7644
C 0.5869 -3.0153 -0.0976
N 0.4338 0.4043 -1.0648
H 1.0892 -3.4877 1.8854
C 1.2401 -2.6361 1.2172
C -1.5068 1.5147 -0.1256
H 2.3626 1.0936 -0.9608
C 2.7382 -2.3630 1.0379
C 2.8157 -0.9246 0.5588
H 1.7086 0.9792 -3.3583
H 1.5246 -0.7783 -3.2250
O -0.4078 -2.5245 -0.5695
H 2.5964 0.0405 2.4496
C -2.1239 2.7434 0.0913
O 0.6319 2.5182 -0.2792
N -3.5484 0.3689 0.3931
H -1.8203 -0.6323 -0.0587
C 1.8412 0.2239 -1.3612
O -6.0439 2.6221 1.1906
H 1.0948 -3.8513 -0.6127
H -3.9988 3.6924 0.6279
C -4.0947 1.5493 0.5720
C 1.9924 -0.1230 1.5583
C -3.4621 2.7760 0.4489
H 3.2513 -2.4698 1.9924
H 1.6727 0.8458 1.1822
H 3.1274 -0.0449 -3.0560
C 2.0680 0.0876 -2.8491
C -0.0535 1.5262 -0.4919
O -6.1065 0.4630 0.9884
C -2.2587 0.3516 0.0481
H 3.8412 -0.5448 0.5297
H 3.1907 -3.0416 0.3140
H -1.5434 3.6476 -0.0192
H -0.1426 -0.4210 -1.1276

Vibrational wavenumbers, cm⁻¹: 18, 25, 36, 50, 66, 77, 93, 97, 111, 130, 159, 192, 216, 227, 245, 254, 266, 302, 309, 359, 372, 412, 414, 444, 478, 498, 501, 524, 545, 559, 602, 616, 637, 667, 693, 695, 735, 746, 770, 808, 851, 863, 870, 887, 896, 914, 928, 951, 966, 976, 991, 1016, 1040, 1041, 1058, 1095, 1121, 1126, 1143, 1152, 1166, 1174, 1181, 1191, 1246, 1267, 1292, 1301, 1312, 1339, 1348, 1354, 1370, 1380, 1392, 1398, 1405, 1411, 1426, 1478, 1494, 1496, 1505, 1506, 1576, 1603, 1635, 1646, 1719, 1779, 2928, 3030, 3050, 3052, 3065, 3075, 3086, 3121, 3136, 3138, 3145, 3188, 3214, 3249, 3590
Zero-point energy: 177.7 kcal/mol
Entropy at 298.15 K (vibrations below 60 cm^-1 counted as 60): 620.6 J/(mol K)
Rotational constants (GHz): 0.499, 0.149, 0.134

C[C@@H](N[C@@]1(Cc2ccsc2)CCCCNC1)c1cccc(N)c1, C19H27N3S

50
C[C@@H](N[C@@]1(Cc2ccsc2)CCCCNC1)c1cccc(N)c1
H -0.5466 -2.3506 0.0880
H -1.5467 -2.1663 2.9580
C 2.0832 1.3800 -1.8835
N -3.1849 1.0743 -0.6947
H -1.2705 -0.0504 1.7270
H 0.3495 -0.7476 3.3751
H 4.0111 -2.6849 0.6966
H -2.9902 -0.6688 -2.9944
H -4.4717 1.1216 -2.3169
C -0.5724 -1.8438 1.0527
H -0.7021 1.3498 -2.8151
C 1.8944 -2.3408 0.8152
C -1.4431 -2.6688 1.9949
H -3.1765 2.2982 -2.3468
H -3.3827 0.1275 -0.3954
H 4.5110 -1.5793 2.8418
H 1.2837 0.2543 0.3796
C 3.4900 -1.6460 2.4888
H 0.2773 -0.8355 -1.6426
H -1.9372 1.8458 0.7883
C -0.7278 -0.4189 -1.5386
N -1.2344 -0.5551 0.8475
H -2.4367 -2.7957 1.5698
H -1.5308 2.2952 -0.8552
C -2.6122 0.3560 -3.0684
H -1.4067 -1.2706 -1.4556
H 1.6788 -2.8167 -0.1330
C 3.2045 -2.2635 1.2807
C 1.1473 -1.1844 2.7836
H 3.5946 -0.7199 4.8927
H -2.8095 0.6870 -4.0919
H 1.4596 4.7161 -2.7620
C 1.1697 1.8633 -0.9842
H -0.9964 -3.6458 2.1748
C -0.7912 0.3655 -0.2174
H -0.6276 -0.1746 -3.6581
N 2.7366 -0.4350 4.4509
C -1.8657 1.4622 -0.2370
C -3.4058 1.2533 -2.1217
C 0.8574 -1.7906 1.5635
C 0.5722 1.0330 0.1141
H 2.5128 0.3916 -1.9101
C 2.4555 -1.1041 3.2578
H 0.1804 3.8216 -0.6566
S 2.5291 2.5446 -3.0541
H 0.4337 1.6507 1.0070
C 1.5118 3.7236 -2.3478
H 1.9745 -0.4221 5.1076
C 0.8559 3.2298 -1.2566
C -1.1052 0.3346 -2.8186

Vibrational wavenumbers, cm⁻¹: 12, 30, 37, 53, 57, 87, 95, 128, 146, 165, 186, 214, 230, 240, 247, 263, 264, 282, 303, 315, 336, 365, 376, 386, 401, 438, 458, 470, 488, 526, 537, 548, 561, 584, 601, 614, 649, 661, 691, 695, 703, 718, 726, 763, 783, 792, 800, 818, 842, 855, 867, 875, 887, 887, 904, 912, 925, 936, 957, 963, 971, 982, 1002, 1013, 1028, 1058, 1082, 1092, 1095, 1100, 1110, 1117, 1125, 1137, 1156, 1174, 1183, 1184, 1199, 1207, 1228, 1240, 1266, 1280, 1286, 1297, 1320, 1331, 1332, 1348, 1350, 1354, 1370, 1377, 1379, 1398, 1399, 1407, 1408, 1429, 1442, 1477, 1480, 1483, 1489, 1492, 1496, 1499, 1501, 1503, 1506, 1523, 1532, 1576, 1639, 1654, 1670, 2985, 3007, 3021, 3022, 3024, 3034, 3034, 3054, 3068, 3070, 3074, 3079, 3095, 3110, 3121, 3130, 3146, 3168, 3175, 3196, 3206, 3234, 3252, 3489, 3522, 3568, 3670
Zero-point energy: 273.0 kcal/mol
Entropy at 298.15 K (vibrations below 60 cm^-1 counted as 60): 637.1 J/(mol K)
Rotational constants (GHz): 0.302, 0.181, 0.135

C[C@@H](N[C@]1(Cc2ccsc2)CCCCNC1)c1cccc(N)c1, C19H27N3S

50
C[C@@H](N[C@]1(Cc2ccsc2)CCCCNC1)c1cccc(N)c1
C 0.7129 1.5627 -3.2545
H 3.5102 -0.0544 -2.0014
H -2.7536 -2.4002 3.7647
C 1.1310 3.0486 1.7121
C -2.0454 -2.5254 2.9572
C 1.9168 0.6192 -3.2715
N -1.2766 0.3139 -0.2057
H 1.8614 3.3796 3.7609
H 0.3179 1.6410 -4.2688
H 3.6296 1.6433 -2.4634
H 1.5486 -0.4084 -3.2171
C -2.1895 -1.7844 1.7910
C -0.0806 -3.6025 2.0697
H 2.9902 1.4147 -0.2034
N 2.2921 1.3304 -0.9275
H -0.6438 0.0322 -2.6825
C -0.2277 -2.8521 0.9005
C -1.3942 -1.1261 -0.5132
C -1.2719 -1.9464 0.7503
H 1.2147 0.4831 0.6424
H -1.3311 2.8556 -0.6353
N 0.9400 -4.5519 2.1749
H -3.0083 -1.0848 1.6898
H 1.2117 -4.7595 3.1214
H -3.5493 -1.1060 -0.6001
C 1.1861 0.5066 -0.4485
C -2.7119 -1.3982 -1.2321
H -2.8122 -2.4559 -1.4788
H 1.7435 -4.3561 1.6015
H -0.9043 -4.0112 4.0107
H 0.4868 -2.9817 0.0950
H 2.0282 3.2247 1.1377
C -0.3284 2.5263 -0.3613
H -1.3328 1.6327 -2.5565
H 1.0261 2.5662 -2.9618
H 2.4466 0.6979 -4.2218
H 1.2788 -0.5335 -0.7854
H -1.1675 0.4193 0.7962
H -2.1405 2.3407 1.9015
C 1.0689 3.1387 3.0730
C -0.4250 1.0553 -2.3665
C 2.9289 0.8661 -2.1535
C -0.1927 1.0690 -0.8514
H -2.7651 -0.8113 -2.1479
S -0.5098 2.8249 3.6508
C -1.0028 -3.4318 3.1018
H 0.3958 3.1366 -0.8979
C -0.1223 2.7146 1.1137
H -0.5798 -1.4336 -1.1736
C -1.1000 2.5713 2.0642

Vibrational wavenumbers, cm⁻¹: 13, 19, 30, 41, 71, 84, 88, 116, 141, 162, 185, 217, 219, 223, 244, 250, 261, 277, 311, 321, 331, 356, 370, 381, 412, 422, 462, 468, 484, 513, 530, 534, 563, 589, 606, 638, 650, 662, 696, 706, 714, 723, 741, 768, 780, 798, 806, 834, 850, 860, 873, 876, 887, 890, 910, 917, 925, 934, 943, 963, 975, 977, 984, 1013, 1046, 1058, 1075, 1085, 1091, 1095, 1107, 1126, 1134, 1140, 1160, 1180, 1185, 1197, 1200, 1208, 1223, 1240, 1262, 1272, 1294, 1307, 1311, 1321, 1335, 1347, 1351, 1357, 1368, 1372, 1380, 1396, 1400, 1407, 1418, 1428, 1443, 1473, 1477, 1485, 1487, 1493, 1496, 1498, 1500, 1506, 1519, 1521, 1533, 1574, 1640, 1655, 1669, 2952, 2984, 3026, 3029, 3035, 3036, 3040, 3052, 3059, 3069, 3071, 3080, 3087, 3116, 3120, 3125, 3151, 3172, 3182, 3198, 3212, 3236, 3251, 3505, 3549, 3565, 3667
Zero-point energy: 273.1 kcal/mol
Entropy at 298.15 K (vibrations below 60 cm^-1 counted as 60): 639.4 J/(mol K)
Rotational constants (GHz): 0.251, 0.196, 0.143